# Computed bonds broken and formed (isolated molecules, 298.15 K, bond dissociation enthalpies in kJ/mol, machine-learned potential, ±2 kJ/mol)

COc1ccc(C(C)=O)nn1 + chlorine (ClCl) -> hydrogen chloride (Cl) + COc1ccc(C(=O)CCl)nn1: ΔH -100.9 kJ/mol
  broken: H-C in COc1ccc(C(C)=O)nn1 400.4, Cl-Cl in chlorine (ClCl) 242.0
  formed: H-Cl in hydrogen chloride (Cl) 431.1, C-Cl in COc1ccc(C(=O)CCl)nn1 312.2

CC(=O)CNC(=O)Cc1ccccc1 + methane (C) -> (2-oxopropyl)benzene (CC(=O)Cc1ccccc1) + CC(=O)CN: ΔH 74.1 kJ/mol
  broken: C-N in CC(=O)CNC(=O)Cc1ccccc1 410.8, C-H in methane (C) 438.0
  formed: C-C in (2-oxopropyl)benzene (CC(=O)Cc1ccccc1) 355.0, N-H in CC(=O)CN 419.7

C#Cc1nc(Br)co1 + bromine (BrBr) -> Brc1coc(Br)n1 + bromoacetylene (C#CBr): ΔH 43.0 kJ/mol
  broken: C-C in C#Cc1nc(Br)co1 601.6, Br-Br in bromine (BrBr) 192.5
  formed: C-Br in Brc1coc(Br)n1 352.5, C-Br in bromoacetylene (C#CBr) 398.6